Relaxed molecules, calculated positions (Å). Atoms in the order of the SMILES, hydrogens last

atom	x (Å)	y (Å)	z (Å)
C1	-2.668	-0.573	0.055
O2	-1.429	-0.103	-0.469
C3	-0.281	-0.349	0.215
C4	-0.338	-1.239	1.438
N5	0.923	-1.425	2.122
N6	0.816	0.145	-0.174
C7	0.789	0.992	-1.348
C8	2.102	1.718	-1.446
F9	2.155	2.403	-2.620
F10	2.207	2.634	-0.449
H11	-2.674	-1.657	0.157
H12	-2.892	-0.111	1.015
H13	-3.420	-0.278	-0.669
H14	-1.063	-0.827	2.143
H15	-0.727	-2.215	1.140
H16	1.600	-1.785	1.462
H17	1.286	-0.517	2.387
H18	-0.013	1.733	-1.319
H19	0.660	0.398	-2.256
H20	2.966	1.059	-1.388

Bonds of each atom but hydrogen, with their lengths:
C1: O2 1.425, H11 1.089, H12 1.089, H13 1.085
O2: C1 1.425, C3 1.359
C3: O2 1.359, C4 1.514, N6 1.264
C4: C3 1.514, N5 1.447, H14 1.092, H15 1.092
N5: C4 1.447, H16 1.012, H17 1.013
N6: C3 1.264, C7 1.448
C7: N6 1.448, C8 1.504, H18 1.092, H19 1.093
C8: C7 1.504, F9 1.360, F10 1.358, H20 1.088
F9: C8 1.360
F10: C8 1.358

Double bond: C3=N6

C3=N6 Z: O2 and C7 on the same side

SMILES: CO/C(CN)=N\CC(F)F

atom	x (Å)	y (Å)	z (Å)
C1	2.280	-2.051	0.381
C2	1.895	-0.810	-0.431
C3	2.677	-0.814	-1.749
C4	2.237	0.447	0.360
C5	0.431	-0.899	-0.757
C6	-0.520	-0.014	-0.423
C7	-1.901	-0.225	-0.812
C8	-2.969	0.534	-0.520
S9	-2.938	2.010	0.431
C10	-2.970	1.426	2.099
O11	-1.690	2.693	0.243
O12	-4.175	2.688	0.177
H13	3.351	-2.048	0.588
H14	1.746	-2.072	1.332
H15	2.042	-2.965	-0.164
H16	2.431	0.061	-2.350
H17	2.450	-1.707	-2.334
H18	3.748	-0.804	-1.549
H19	1.712	0.469	1.315
H20	3.308	0.471	0.565
H21	1.978	1.348	-0.193
H22	0.140	-1.778	-1.329
H23	-0.279	0.884	0.125
H24	-2.090	-1.113	-1.408
H25	-3.963	0.277	-0.857
H26	-3.874	0.845	2.255
H27	-2.080	0.830	2.280
H28	-2.973	2.315	2.727

Bonds of each atom but hydrogen, with their lengths:
C1: C2 1.532, H13 1.091, H14 1.091, H15 1.090
C2: C1 1.532, C3 1.533, C4 1.524, C5 1.502
C3: C2 1.533, H16 1.090, H17 1.091, H18 1.090
C4: C2 1.524, H19 1.090, H20 1.091, H21 1.088
C5: C2 1.502, C6 1.341, H22 1.088
C6: C5 1.341, C7 1.450, H23 1.079
C7: C6 1.450, C8 1.342, H24 1.086
C8: C7 1.342, S9 1.756, H25 1.081
S9: C8 1.756, C10 1.768, O11 1.435, O12 1.433
C10: S9 1.768, H26 1.086, H27 1.086, H28 1.088
O11: S9 1.435
O12: S9 1.433

Double bonds: C5=C6, C7=C8, S9=O11, S9=O12

C5=C6 E: C2 and C7 on opposite sides
C7=C8 Z: C6 and S9 on the same side

SMILES: CC(C)(C)/C=C/C=C\S(C)(=O)=O

atom	x (Å)	y (Å)	z (Å)
C1	2.335	1.177	-1.284
O2	1.199	0.862	-2.061
C3	0.034	1.500	-1.581
C4	-0.453	0.946	-0.264
C5	-0.964	1.785	0.716
C6	-1.445	1.246	1.909
C7	-1.401	-0.120	2.130
C8	-0.874	-0.972	1.150
S9	-0.850	-2.686	1.536
C10	-0.108	-3.409	0.071
C11	-0.408	-0.433	-0.046
H12	2.529	2.254	-1.301
H13	3.178	0.654	-1.726
H14	2.214	0.857	-0.246
H15	-0.721	1.347	-2.352
H16	0.204	2.578	-1.482
H17	-0.987	2.854	0.553
H18	-1.845	1.897	2.673
H19	-1.766	-0.534	3.060
H20	0.900	-3.034	-0.087
H21	-0.063	-4.479	0.263
H22	-0.719	-3.232	-0.811
H23	0.009	-1.060	-0.820

Bonds of each atom but hydrogen, with their lengths:
C1: O2 1.412, H12 1.094, H13 1.086, H14 1.093
O2: C1 1.412, C3 1.412
C3: O2 1.412, C4 1.509, H15 1.090, H16 1.096
C4: C3 1.509, C5 1.388, C11 1.397
C5: C4 1.388, C6 1.395, H17 1.082
C6: C5 1.395, C7 1.384, H18 1.081
C7: C6 1.384, C8 1.401, H19 1.081
C8: C7 1.401, S9 1.757, C11 1.392
S9: C8 1.757, C10 1.794
C10: S9 1.794, H20 1.087, H21 1.088, H22 1.087
C11: C4 1.397, C8 1.392, H23 1.080

Aromatic bonds: C4:C5, C4:C11, C5:C6, C6:C7, C7:C8, C8:C11

SMILES: COCc1cccc(SC)c1

atom	x (Å)	y (Å)	z (Å)
C1	-3.727	0.388	-0.998
C2	-2.700	-0.453	-0.897
C3	-1.574	-0.294	0.078
C4	-0.220	-0.110	-0.623
C5	0.189	-1.353	-1.338
O6	-0.041	-2.483	-0.978
O7	0.910	-1.095	-2.454
Si8	1.137	0.375	0.627
C9	2.810	0.273	-0.189
C10	0.788	2.128	1.163
C11	1.048	-0.797	2.074
H12	-4.512	0.237	-1.724
H13	-3.811	1.249	-0.346
H14	-2.642	-1.311	-1.558
H15	-1.776	0.562	0.723
H16	-1.511	-1.180	0.712
H17	-0.273	0.700	-1.355
H18	1.159	-1.957	-2.812
H19	2.846	0.877	-1.097
H20	3.584	0.635	0.490
H21	3.057	-0.753	-0.462
H22	1.526	2.456	1.898
H23	0.834	2.813	0.316
H24	-0.197	2.223	1.620
H25	1.875	-0.620	2.764
H26	1.103	-1.833	1.736
H27	0.118	-0.676	2.630

Bonds of each atom but hydrogen, with their lengths:
C1: C2 1.331, H12 1.080, H13 1.083
C2: C1 1.331, C3 1.498, H14 1.085
C3: C2 1.498, C4 1.536, H15 1.091, H16 1.091
C4: C3 1.536, C5 1.491, Si8 1.908, H17 1.093
C5: C4 1.491, O6 1.208, O7 1.353
O6: C5 1.208
O7: C5 1.353, H18 0.966
Si8: C4 1.908, C9 1.864, C10 1.866, C11 1.864
C9: Si8 1.864, H19 1.091, H20 1.091, H21 1.090
C10: Si8 1.866, H22 1.092, H23 1.090, H24 1.090
C11: Si8 1.864, H25 1.091, H26 1.091, H27 1.090

Double bonds: C1=C2, C5=O6

C4 [C@H]: H17, C5, Si8 anticlockwise seen from C3

SMILES: C=CC[C@H](C(=O)O)[Si](C)(C)C

atom	x (Å)	y (Å)	z (Å)
C1	-0.947	2.687	1.261
C2	-0.933	2.575	-0.067
C3	-1.373	1.358	-0.820
C4	-0.313	0.837	-1.773
O5	-0.907	-0.184	-2.550
C6	0.946	0.320	-1.069
O7	1.746	-0.208	-2.129
C8	0.691	-0.701	0.009
C9	0.914	-0.365	1.342
C10	0.678	-1.278	2.365
C11	0.218	-2.545	2.037
Cl12	-0.077	-3.696	3.297
C13	-0.004	-2.909	0.715
C14	0.234	-1.986	-0.294
H15	-0.637	3.598	1.751
H16	-1.280	1.870	1.888
H17	-0.594	3.416	-0.662
H18	-1.666	0.565	-0.131
H19	-2.246	1.597	-1.431
H20	0.017	1.654	-2.427
H21	-0.207	-0.539	-3.107
H22	1.448	1.180	-0.616
H23	2.478	-0.692	-1.741
H24	1.272	0.626	1.588
H25	0.851	-1.017	3.397
H26	-0.362	-3.903	0.485
H27	0.054	-2.261	-1.321

Bonds of each atom but hydrogen, with their lengths:
C1: C2 1.333, H15 1.080, H16 1.082
C2: C1 1.333, C3 1.497, H17 1.085
C3: C2 1.497, C4 1.518, H18 1.091, H19 1.092
C4: C3 1.518, O5 1.414, C6 1.532, H20 1.097
O5: C4 1.414, H21 0.962
C6: C4 1.532, O7 1.429, C8 1.507, H22 1.094
O7: C6 1.429, H23 0.959
C8: C6 1.507, C9 1.393, C14 1.397
C9: C8 1.393, C10 1.391, H24 1.082
C10: C9 1.391, C11 1.387, H25 1.078
C11: C10 1.387, Cl12 1.732, C13 1.389
Cl12: C11 1.732
C13: C11 1.389, C14 1.388, H26 1.081
C14: C8 1.397, C13 1.388, H27 1.078

Double bond: C1=C2
Aromatic bonds: C8:C9, C8:C14, C9:C10, C10:C11, C11:C13, C13:C14

C4 [C@H]: H20, O5, C6 anticlockwise seen from C3
C6 [C@H]: H22, O7, C8 anticlockwise seen from C4

SMILES: C=CC[C@H](O)[C@H](O)c1ccc(Cl)cc1

atom	x (Å)	y (Å)	z (Å)
C1	-1.810	1.600	-1.797
O2	-1.097	0.816	-0.826
C3	-0.220	-0.033	-1.338
O4	0.009	-0.159	-2.526
N5	0.411	-0.748	-0.349
C6	1.430	-1.716	-0.564
O7	1.903	-2.286	0.376
O8	1.775	-1.910	-1.820
C9	0.022	-0.573	1.032
O10	-0.924	-1.109	1.518
O11	0.867	0.253	1.624
C12	0.627	0.422	3.030
H13	-2.361	0.948	-2.467
H14	-1.114	2.209	-2.367
H15	-2.484	2.218	-1.218
H16	1.226	-1.337	-2.399
H17	1.384	1.120	3.366
H18	0.727	-0.534	3.534
H19	-0.371	0.821	3.190

Bonds of each atom but hydrogen, with their lengths:
C1: O2 1.437, H13 1.085, H14 1.086, H15 1.082
O2: C1 1.437, C3 1.324
C3: O2 1.324, O4 1.216, N5 1.374
O4: C3 1.216
N5: C3 1.374, C6 1.422, C9 1.445
C6: N5 1.422, O7 1.197, O8 1.317
O7: C6 1.197
O8: C6 1.317, H16 0.982
C9: N5 1.445, O10 1.191, O11 1.322
O10: C9 1.191
O11: C9 1.322, C12 1.436
C12: O11 1.436, H17 1.083, H18 1.085, H19 1.087

Double bonds: C3=O4, C6=O7, C9=O10

SMILES: COC(=O)N(C(=O)O)C(=O)OC